## Bond lengths and angles (computed, isolated molecules, atoms numbered as in the SMILES, hydrogens last)

### COC[C@H]1NC(=O)[C@@H]1OC

bond	length (Å)
C1-O2	1.410
O2-C3	1.408
C3-C4	1.503
C4-N5	1.465
N5-C6	1.366
C6=O7	1.203
C6-C8	1.553
C8-O9	1.391
O9-C10	1.421
C8-C4	1.542

angle	value (degrees)
C1-O2-C3	111.7
O2-C3-C4	107.8
C3-C4-N5	114.7
C3-C4-C8	117.0
N5-C4-C8	87.4
C4-N5-C6	95.9
N5-C6-O7	133.5
N5-C6-C8	90.6
O7-C6-C8	135.9
C6-C8-O9	116.9
C6-C8-C4	85.6
O9-C8-C4	113.6
C8-O9-C10	111.5

### COC[C@H]1NC(=O)[C@@H]1Oc1ccccc1

bond	length (Å)
C1-O2	1.411
O2-C3	1.408
C3-C4	1.503
C4-N5	1.464
N5-C6	1.364
C6=O7	1.202
C6-C8	1.558
C8-O9	1.399
O9-C10	1.374
C10:C11	1.392
C11:C12	1.387
C12:C13	1.393
C13:C14	1.388
C14:C15	1.394
C8-C4	1.542
C15:C10	1.390

angle	value (degrees)
C1-O2-C3	111.8
O2-C3-C4	107.5
C3-C4-N5	114.7
C3-C4-C8	116.9
N5-C4-C8	87.4
C4-N5-C6	96.3
N5-C6-O7	133.6
N5-C6-C8	90.4
O7-C6-C8	136.0
C6-C8-O9	118.5
C6-C8-C4	85.6
O9-C8-C4	112.2
C8-O9-C10	116.8
O9-C10-C11	115.8

### COC[C@H]1NC(=O)[C@H]1[N+](=O)[O-]

bond	length (Å)
C1-O2	1.413
O2-C3	1.408
C3-C4	1.508
C4-N5	1.463
N5-C6	1.363
C6=O7	1.196
C6-C8	1.551
C8-N9	1.483
N9=O10	1.221
N9-O11	1.222
C8-C4	1.552

angle	value (degrees)
C1-O2-C3	111.7
O2-C3-C4	105.8
C3-C4-N5	114.7
C3-C4-C8	118.7
N5-C4-C8	86.9
C4-N5-C6	96.7
N5-C6-O7	134.6
N5-C6-C8	90.5
O7-C6-C8	134.8
C6-C8-N9	115.3
C6-C8-C4	85.8
N9-C8-C4	115.0
C8-N9-O10	117.4
C8-N9-O11	116.9

### COC[C@H]1NC(=O)[C@@H]1[N+](=O)[O-]

bond	length (Å)
C1-O2	1.413
O2-C3	1.405
C3-C4	1.505
C4-N5	1.465
N5-C6	1.360
C6=O7	1.195
C6-C8	1.560
C8-N9	1.482
N9=O10	1.220
N9-O11	1.221
C8-C4	1.540

angle	value (degrees)
C1-O2-C3	111.8
O2-C3-C4	107.0
C3-C4-N5	114.3
C3-C4-C8	115.6
N5-C4-C8	87.4
C4-N5-C6	96.4
N5-C6-O7	135.1
N5-C6-C8	90.4
O7-C6-C8	134.6
C6-C8-N9	113.0
C6-C8-C4	85.6
N9-C8-C4	115.6
C8-N9-O10	117.1
C8-N9-O11	117.1

### COC[C@H]1NC(=O)[C@H]1c1ccc(F)cc1

bond	length (Å)
C1-O2	1.411
O2-C3	1.409
C3-C4	1.505
C4-N5	1.461
N5-C6	1.364
C6=O7	1.203
C6-C8	1.544
C8-C9	1.500
C9:C10	1.397
C10:C11	1.388
C11:C12	1.384
C12-F13	1.343
C12:C14	1.381
C14:C15	1.392
C8-C4	1.564
C15:C9	1.394

angle	value (degrees)
C1-O2-C3	111.6
O2-C3-C4	107.0
C3-C4-N5	113.7
C3-C4-C8	116.7
N5-C4-C8	87.2
C4-N5-C6	96.1
N5-C6-O7	133.1
N5-C6-C8	91.5
O7-C6-C8	135.4
C6-C8-C9	118.1
C6-C8-C4	85.1
C9-C8-C4	118.5
C8-C9-C10	119.4
C8-C9-C15	121.7

### COc1ccc([C@H]2C(=O)N[C@H]2Br)cc1

bond	length (Å)
C1-O2	1.415
O2-C3	1.358
C3:C4	1.391
C4:C5	1.394
C5:C6	1.388
C6-C7	1.492
C7-C8	1.544
C8=O9	1.197
C8-N10	1.378
N10-C11	1.432
C11-Br12	1.949
C6:C13	1.398
C13:C14	1.382
C14:C3	1.397
C11-C7	1.565

angle	value (degrees)
C1-O2-C3	116.9
O2-C3-C4	124.5
O2-C3-C14	115.7
C4-C3-C14	119.8
C3-C4-C5	119.6
C4-C5-C6	121.2
C5-C6-C7	121.9
C5-C6-C13	118.5
C7-C6-C13	119.6
C6-C7-C8	119.3
C6-C7-C11	120.4
C8-C7-C11	84.3
C7-C8-O9	136.4
C7-C8-N10	91.1